Computed conformers (gas phase, atoms numbered as in the SMILES, hydrogens last, ±0.1 kcal/mol):

**CSc1c(Br)cccc1CO**

conformer: shape, relative energy (kcal/mol)
1: C1-S2-C3-C4 -74°; C8-C9-C10-O11 116°; C9-C10-O11-H20 74°, 0.00
2: C1-S2-C3-C4 -77°; C8-C9-C10-O11 4°; C9-C10-O11-H20 -179°, 1.22
3: C1-S2-C3-C4 76°; C8-C9-C10-O11 4°; C9-C10-O11-H20 76°, 1.44
4: C1-S2-C3-C4 86°; C8-C9-C10-O11 -101°; C9-C10-O11-H20 60°, 1.53
5: C1-S2-C3-C4 -84°; C8-C9-C10-O11 103°; C9-C10-O11-H20 169°, 1.92

**CSc1c(Br)nc(B(O)OCN)nc1C=O**

1: C1-S2-C3-C4 -95°; N6-C7-B8-O9 168°; C7-B8-O9-H20 2°; C7-B8-O10-C11 -6°; B8-O10-C11-N12 84°; hydrogen bond O9-H···N13 2.23 Å, 0.00
2: C1-S2-C3-C4 -75°; N6-C7-B8-O9 44°; C7-B8-O9-H20 179°; C7-B8-O10-C11 6°; B8-O10-C11-N12 -90°, 1.29
3: C1-S2-C3-C4 -76°; N6-C7-B8-O9 0°; C7-B8-O9-H20 0°; C7-B8-O10-C11 0°; B8-O10-C11-N12 178°; hydrogen bond O9-H···N6 2.21 Å, 2.22
4: C1-S2-C3-C4 -95°; N6-C7-B8-O9 -154°; C7-B8-O9-H20 -180°; C7-B8-O10-C11 -179°; B8-O10-C11-N12 -180°, 5.36
5: C1-S2-C3-C4 -75°; N6-C7-B8-O9 -144°; C7-B8-O9-H20 -177°; C7-B8-O10-C11 -175°; B8-O10-C11-N12 85°, 7.61

**CSc1c(Br)ncn1[C@H](C#N)[C@H](O)C[C@@H](C)CP(C)C**

1: C1-S2-C3-C4 76°; C7-N8-C9-C10 50°; N8-C9-C12-O13 -52°; C9-C12-O13-H27 -109°; C9-C12-C14-C15 -161°, 0.00
2: C1-S2-C3-C4 -74°; C7-N8-C9-C10 47°; N8-C9-C12-O13 63°; C9-C12-O13-H27 -81°; C9-C12-C14-C15 -168°, 1.55
3: C1-S2-C3-C4 -76°; C7-N8-C9-C10 25°; N8-C9-C12-O13 -172°; C9-C12-O13-H27 -84°; C9-C12-C14-C15 -166°, 1.56
4: C1-S2-C3-C4 84°; C7-N8-C9-C10 56°; N8-C9-C12-O13 -51°; C9-C12-O13-H27 70°; C9-C12-C14-C15 -178°, 1.68
5: C1-S2-C3-C4 -68°; C7-N8-C9-C10 -133°; N8-C9-C12-O13 53°; C9-C12-O13-H27 48°; C9-C12-C14-C15 177°, 3.03